Bond lengths and angles (computed, isolated molecules, atoms numbered as in the SMILES, hydrogens last)

**O=C(O)[C@@H]1CC[C@H](Cl)C[C@@H]1O**

bond,length (Å)
O1=C2,1.208
C2-O3,1.345
C2-C4,1.511
C4-C5,1.533
C5-C6,1.527
C6-C7,1.517
C7-Cl8,1.794
C7-C9,1.518
C9-C10,1.529
C10-O11,1.410
C10-C4,1.532

angle,value (degrees)
O1-C2-O3,121.7
O1-C2-C4,126.0
O3-C2-C4,112.2
C2-C4-C5,111.8
C2-C4-C10,111.8
C5-C4-C10,110.2
C4-C5-C6,111.3
C5-C6-C7,109.7
C6-C7-Cl8,110.0
C6-C7-C9,111.7
Cl8-C7-C9,109.9
C7-C9-C10,110.7
C9-C10-O11,111.9
C9-C10-C4,111.6

**O=C(O)[C@@H]1CC[C@H](Cl)C[C@H]1O**

bond,length (Å)
O1=C2,1.208
C2-O3,1.345
C2-C4,1.506
C4-C5,1.534
C5-C6,1.522
C6-C7,1.520
C7-Cl8,1.805
C7-C9,1.518
C9-C10,1.517
C10-O11,1.414
C10-C4,1.527

angle,value (degrees)
O1-C2-O3,122.0
O1-C2-C4,125.6
O3-C2-C4,112.4
C2-C4-C5,111.3
C2-C4-C10,110.4
C5-C4-C10,111.1
C4-C5-C6,110.4
C5-C6-C7,112.2
C6-C7-Cl8,109.6
C6-C7-C9,111.9
Cl8-C7-C9,109.9
C7-C9-C10,112.9
C9-C10-O11,106.7
C9-C10-C4,110.5

**O=C[C@@H]1CC[C@@H](C=O)[C@@H](c2ccccc2)C1**

bond,length (Å)
O1=C2,1.207
C2-C3,1.504
C3-C4,1.532
C4-C5,1.524
C5-C6,1.526
C6-C7,1.508
C7=O8,1.207
C6-C9,1.541
C9-C10,1.521
C10:C11,1.400
C11:C12,1.387
C12:C13,1.392
C13:C14,1.387
C14:C15,1.395
C9-C16,1.536
C16-C3,1.519
C15:C10,1.394

angle,value (degrees)
O1-C2-C3,124.8
C2-C3-C4,109.6
C2-C3-C16,112.4
C4-C3-C16,110.6
C3-C4-C5,110.6
C4-C5-C6,111.2
C5-C6-C7,113.2
C5-C6-C9,115.0
C7-C6-C9,111.7
C6-C7-O8,124.7
C6-C9-C10,116.5
C6-C9-C16,108.7
C10-C9-C16,111.3
C9-C10-C11,117.4

**O=C[C@@H]1CC[C@H](C=O)[C@@H](c2ccccc2)C1**

bond,length (Å)
O1=C2,1.207
C2-C3,1.504
C3-C4,1.531
C4-C5,1.525
C5-C6,1.528
C6-C7,1.512
C7=O8,1.206
C6-C9,1.539
C9-C10,1.521
C10:C11,1.394
C11:C12,1.394
C12:C13,1.387
C13:C14,1.392
C14:C15,1.388
C9-C16,1.536
C16-C3,1.519
C15:C10,1.399

angle,value (degrees)
O1-C2-C3,124.8
C2-C3-C4,109.7
C2-C3-C16,112.4
C4-C3-C16,110.4
C3-C4-C5,110.5
C4-C5-C6,112.2
C5-C6-C7,111.7
C5-C6-C9,114.2
C7-C6-C9,108.7
C6-C7-O8,125.1
C6-C9-C10,114.7
C6-C9-C16,109.4
C10-C9-C16,111.9
C9-C10-C11,123.8